**Bond dissociation enthalpies (calculated, isolated molecules, 298.15 K, some bonds left out, from a machine-learned potential, ±0.6 kcal/mol)**

CSc1cccc2ccc(C(F)(F)F)cc12

bond	radicals formed	bond dissociation enthalpy (kcal/mol)
C-S	[CH3] + FC(F)(F)c1ccc2cccc([S])c2c1	65.9
C-S	C[S] + FC(F)(F)c1ccc2ccc[c]c2c1	86.3
C-C	CSc1cccc2cc[c]cc12 + F[C](F)F	110.8
C-F	CSc1cccc2ccc([C](F)F)cc12 + [F]	118.2
C-H	[CH2]Sc1cccc2ccc(C(F)(F)F)cc12 + [H]	94.6
C-H	CSc1[c]ccc2ccc(C(F)(F)F)cc12 + [H]	113.4
C-H	CSc1c[c]cc2ccc(C(F)(F)F)cc12 + [H]	112.8
C-H	CSc1cc[c]c2ccc(C(F)(F)F)cc12 + [H]	113.4
C-H	CSc1cccc2[c]cc(C(F)(F)F)cc12 + [H]	113.6
C-H	CSc1cccc2c[c]c(C(F)(F)F)cc12 + [H]	114.3
C-H	CSc1cccc2ccc(C(F)(F)F)[c]c12 + [H]	114.3

C#CC1C(C)CCCC1C(=O)OC

bond	radicals formed	bond dissociation enthalpy (kcal/mol)
C-C	[C]#C + COC(=O)C1[CH]C(C)CCC1	124.9
C-C	C#CC1[CH]CCCC1C(=O)OC + [CH3]	90.2
C-C	C#CC1[CH]CCCC1C + CO[C]=O	93.2
C-O	C#CC1C(C)CCCC1[C]=O + C[O]	100.3
C-O	C#CC1C(C)CCCC1C([O])=O + [CH3]	87.6
C-H	[C]#CC1C(C)CCCC1C(=O)OC + [H]	133.0
C-H	C#C[C]1C(C)CCCC1C(=O)OC + [H]	88.6
C-H	C#CC1[C](C)CCCC1C(=O)OC + [H]	98.1
C-H	C#CC1C([CH2])CCCC1C(=O)OC + [H]	102.5
C-H	C#CC1C(C)[CH]CCC1C(=O)OC + [H]	99.5
C-H	C#CC1C(C)C[CH]CC1C(=O)OC + [H]	99.3
C-H	C#CC1C(C)CC[CH]C1C(=O)OC + [H]	100.3
C-H	C#CC1[C](C(=O)OC)CCCC1C + [H]	92.3

COC(=O)C(CO)c1cccc(Br)c1NCc1cccs1

bond	radicals formed	bond dissociation enthalpy (kcal/mol)
C-O	[CH3] + [O]C(=O)C(CO)c1cccc(Br)c1NCc1cccs1	89.3
C-O	C[O] + O=[C]C(CO)c1cccc(Br)c1NCc1cccs1	101.8
C-C	CO[C]=O + OC[CH]c1cccc(Br)c1NCc1cccs1	81.9
C-C	COC(=O)[CH]c1cccc(Br)c1NCc1cccs1 + [CH2]O	73.2
C-O	[CH2]C(C(=O)OC)c1cccc(Br)c1NCc1cccs1 + [OH]	94.9
C-C	COC(=O)[CH]CO + Brc1ccc[c]c1NCc1cccs1	93.8
C-Br	COC(=O)C(CO)c1ccc[c]c1NCc1cccs1 + [Br]	77.4
C-N	COC(=O)C(CO)c1[c]c(Br)ccc1 + [NH]Cc1cccs1	101.0
C-N	COC(=O)C(CO)c1cccc(Br)c1[NH] + [CH2]c1cccs1	55.8
C-C	[CH2]Nc1c(Br)cccc1C(CO)C(=O)OC + [c]1cccs1	103.4
C-H	[CH2]OC(=O)C(CO)c1cccc(Br)c1NCc1cccs1 + [H]	99.9
C-H	COC(=O)[C](CO)c1cccc(Br)c1NCc1cccs1 + [H]	88.3
C-H	COC(=O)C([CH]O)c1cccc(Br)c1NCc1cccs1 + [H]	94.3
O-H	COC(=O)C(C[O])c1cccc(Br)c1NCc1cccs1 + [H]	107.5
C-H	COC(=O)C(CO)c1[c]ccc(Br)c1NCc1cccs1 + [H]	112.7
C-H	COC(=O)C(CO)c1c[c]cc(Br)c1NCc1cccs1 + [H]	113.1
C-H	COC(=O)C(CO)c1cc[c]c(Br)c1NCc1cccs1 + [H]	113.6
N-H	COC(=O)C(CO)c1cccc(Br)c1[N]Cc1cccs1 + [H]	92.1
C-H	COC(=O)C(CO)c1cccc(Br)c1N[CH]c1cccs1 + [H]	79.0
C-H	COC(=O)C(CO)c1cccc(Br)c1NCc1[c]ccs1 + [H]	116.3
C-H	COC(=O)C(CO)c1cccc(Br)c1NCc1c[c]cs1 + [H]	115.0
C-H	COC(=O)C(CO)c1cccc(Br)c1NCc1cc[c]s1 + [H]	117.5

Nc1ccc(CCO[N+](=O)[O-])cc1

bond	radicals formed	bond dissociation enthalpy (kcal/mol)
C-N	[NH2] + O=[N+]([O-])OCCc1cc[c]cc1	104.5
C-C	Nc1cc[c]cc1 + [CH2]CO[N+](=O)[O-]	104.8
C-C	[CH2]c1ccc(N)cc1 + [CH2]O[N+](=O)[O-]	77.8
C-O	[CH2]Cc1ccc(N)cc1 + [O][N+](=O)[O-]	84.3
N-H	[NH]c1ccc(CCO[N+](=O)[O-])cc1 + [H]	91.1
C-H	Nc1[c]cc(CCO[N+](=O)[O-])cc1 + [H]	113.3
C-H	Nc1c[c]c(CCO[N+](=O)[O-])cc1 + [H]	112.5
C-H	Nc1ccc([CH]CO[N+](=O)[O-])cc1 + [H]	87.8
N-O	Nc1ccc(CC[O])cc1 + O=[N+][O-]	41.8